Tautomers (computed, gas phase, 298.15 K, ±1.2 to 4 kJ/mol)

{"tautomer_a": "COOC(=O)Cc1ccc(C(F)(F)F)cc1", "tautomer_b": "COOC(O)=Cc1ccc(C(F)(F)F)cc1", "delta_h_a_to_b_kj_per_mol": 74.2, "delta_g_a_to_b_kj_per_mol": 73.0, "b_at_equilibrium": "<1"}
{"tautomer_a": "Nc1ccc(NC(=O)NC23CCCNCSC2CCSC3)cc1Br", "tautomer_b": "Nc1ccc(NC(O)=NC23CCCNCSC2CCSC3)cc1Br", "delta_h_a_to_b_kj_per_mol": 65.4, "delta_g_a_to_b_kj_per_mol": 67.4, "b_at_equilibrium": "<1"}
{"tautomer_a": "Nc1ccc(NC(=O)NC23CCCNCSC2CCSC3)cc1Br", "tautomer_b": "Nc1ccc(N=C(O)NC23CCCNCSC2CCSC3)cc1Br", "delta_h_a_to_b_kj_per_mol": 74.1, "delta_g_a_to_b_kj_per_mol": 76.4, "b_at_equilibrium": "<1"}
{"tautomer_a": "[SiH3]c1cc[nH]n1", "tautomer_b": "[SiH3]c1ccn[nH]1", "delta_h_a_to_b_kj_per_mol": -4.1, "delta_g_a_to_b_kj_per_mol": -4.2, "b_at_equilibrium": 84}
{"tautomer_a": "CN(C)C(CC(N)=O)C(=O)NCC(F)(F)F", "tautomer_b": "CN(C)C(CC(N)=O)=C(O)NCC(F)(F)F", "delta_h_a_to_b_kj_per_mol": 96.0, "delta_g_a_to_b_kj_per_mol": 93.0, "b_at_equilibrium": "<1"}
{"tautomer_a": "CN(C)C(CC(N)=O)C(=O)NCC(F)(F)F", "tautomer_b": "CN(C)C(CC(=N)O)C(O)=NCC(F)(F)F", "delta_h_a_to_b_kj_per_mol": 115.5, "delta_g_a_to_b_kj_per_mol": 117.0, "b_at_equilibrium": "<1"}
{"tautomer_a": "CN(C)C(CC(N)=O)C(=O)NCC(F)(F)F", "tautomer_b": "CN(C)C(C=C(N)O)C(O)=NCC(F)(F)F", "delta_h_a_to_b_kj_per_mol": 153.6, "delta_g_a_to_b_kj_per_mol": 153.7, "b_at_equilibrium": "<1"}
{"tautomer_a": "CN(C)C(CC(N)=O)C(=O)NCC(F)(F)F", "tautomer_b": "CN(C)C(CC(=N)O)C(=O)NCC(F)(F)F", "delta_h_a_to_b_kj_per_mol": 58.9, "delta_g_a_to_b_kj_per_mol": 58.5, "b_at_equilibrium": "<1"}
{"tautomer_a": "NC(=O)C1CCC(C2CC2)C1", "tautomer_b": "NC(O)=C1CCC(C2CC2)C1", "delta_h_a_to_b_kj_per_mol": 91.4, "delta_g_a_to_b_kj_per_mol": 92.1, "b_at_equilibrium": "<1"}
{"tautomer_a": "NC(=O)C1CCC(C2CC2)C1", "tautomer_b": "N=C(O)C1CCC(C2CC2)C1", "delta_h_a_to_b_kj_per_mol": 48.7, "delta_g_a_to_b_kj_per_mol": 52.0, "b_at_equilibrium": "<1"}
{"tautomer_a": "C=CCNC(=O)C(C)N", "tautomer_b": "C=CCNC(O)C(=C)N", "delta_h_a_to_b_kj_per_mol": 111.3, "delta_g_a_to_b_kj_per_mol": 111.7, "b_at_equilibrium": "<1"}
{"tautomer_a": "C=CCNC(=O)C(C)N", "tautomer_b": "C=CCNC(O)C(C)=N", "delta_h_a_to_b_kj_per_mol": 83.7, "delta_g_a_to_b_kj_per_mol": 82.4, "b_at_equilibrium": "<1"}
{"tautomer_a": "C=CCNC(=O)C(C)N", "tautomer_b": "C=CCN=C(O)C(C)N", "delta_h_a_to_b_kj_per_mol": 55.4, "delta_g_a_to_b_kj_per_mol": 56.9, "b_at_equilibrium": "<1"}
{"tautomer_a": "C=CCNC(=O)C(C)N", "tautomer_b": "C=CCNC(O)=C(C)N", "delta_h_a_to_b_kj_per_mol": 106.9, "delta_g_a_to_b_kj_per_mol": 104.7, "b_at_equilibrium": "<1"}